Enthalpies of isomers (computed, isolated molecules, 298.15 K):

C5H6N2O2S (±1.9 kJ/mol):

isomer                enthalpy above the lowest of these (kJ/mol)
CS(=O)(=O)c1cnccn1    135
CS(=O)(=O)c1cncnc1    117
CC(=O)Nc1nc(S)co1     46
CSc1coc(C(N)=O)n1     44
CC(=O)Nc1coc(S)n1     40
CC(=O)Oc1nc(S)c[nH]1  26
CSc1nc(C(N)=O)co1     25
NC(=O)c1nc(CO)cs1     0

C9H12O4S (±1 kJ/mol):

isomer                           enthalpy above the lowest of these (kJ/mol)
C=C[C@@H](CC(=O)O)S/C=C\C(=O)OC  0
C=C[C@@H](CC(=O)O)S/C=C/C(=O)OC  0

C16H14FN (±1.2 kJ/mol):

isomer                           enthalpy above the lowest of these (kJ/mol)
Nc1ccc(/C=C\C=C/c2ccc(F)cc2)cc1  18
Nc1ccc(/C=C\C=C\c2ccc(F)cc2)cc1  10
Nc1ccc(/C=C/C=C\c2ccc(F)cc2)cc1  9
Nc1ccc(/C=C/C=C/c2ccc(F)cc2)cc1  0

C9H15NO4 (±1 kJ/mol):

isomer                              enthalpy above the lowest of these (kJ/mol)
CC(=O)O[C@@H]1CCC[C@H](OC(C)=O)N1   4
CC(=O)O[C@@H]1CCC[C@@H](OC(C)=O)N1  0

C12H11FO3 (±1.1 kJ/mol):

isomer                              enthalpy above the lowest of these (kJ/mol)
C=CO[C@@H](/C=C\c1ccc(F)cc1)C(=O)O  5
C=CO[C@@H](/C=C/c1ccc(F)cc1)C(=O)O  0

C8H9NO2 (±2 kJ/mol):

isomer                enthalpy above the lowest of these (kJ/mol)
C#CCc1cc(COC)on1      190
CC#Cc1cc(CCO)no1      113
O=Cc1cc(C2CCC2)on1    57
CC(=O)c1cc(C2CC2)no1  37
C=Cc1cc(CC(C)=O)on1   4
C=Cc1cc(CC(C)=O)no1   0

C9H16FN (±2 kJ/mol):

isomer                          enthalpy above the lowest of these (kJ/mol)
F[C@@H]1CCC[C@@H]2CCN[C@@H]2C1  44
F[C@@H]1CCC[C@@H]2NCCC[C@@H]12  1
F[C@@H]1CC[C@H]2CCCN[C@@H]2C1   0

C11H12N2O (±1 kJ/mol):

isomer                         enthalpy above the lowest of these (kJ/mol)
N[C@@H]1OCC[C@H]1C#Cc1ccccn1   3
N[C@@H]1OCC[C@@H]1C#Cc1ccccn1  0